## Bonds broken and formed (calculated, gas phase, 298.15 K, bond dissociation enthalpies in kJ/mol, ±3 kJ/mol)

CP(C)c1nnnc(Br)c1OC(=O)c1cnncn1 + [H][H] -> CP(C)c1nnnc(Br)c1O + O=Cc1cnncn1
Broken: O-C in CP(C)c1nnnc(Br)c1OC(=O)c1cnncn1 321.0, H-H in [H][H] 435.4
Formed: O-H in CP(C)c1nnnc(Br)c1O 382.7, C-H in O=Cc1cnncn1 392.2
ΔH = 756.4 - 774.9 = -18.5 kJ/mol